## Conformers, calculated (gas phase, atoms numbered as in the SMILES, hydrogens last, ±0.1 kcal/mol)

### CO[C@@](O)(Cc1ccccc1)c1ccco1

| conformer | shape | ΔE (kcal/mol) |
| --- | --- | --- |
| 1 | C1-O2-C3-O4 62°; O2-C3-O4-H20 69°; O2-C3-C5-C6 -67°; C3-C5-C6-C7 -95°; O2-C3-C12-C13 125° | 0.00 |
| 2 | C1-O2-C3-O4 65°; O2-C3-O4-H20 64°; O2-C3-C5-C6 -177°; C3-C5-C6-C7 -84°; O2-C3-C12-C13 126° | 1.09 |
| 3 | C1-O2-C3-O4 45°; O2-C3-O4-H20 76°; O2-C3-C5-C6 -71°; C3-C5-C6-C7 82°; O2-C3-C12-C13 -19° | 1.71 |
| 4 | C1-O2-C3-O4 63°; O2-C3-O4-H20 66°; O2-C3-C5-C6 69°; C3-C5-C6-C7 -79°; O2-C3-C12-C13 139° | 2.11 |

### O=C(O)c1ccc2cccc(O)c2c1

| conformer | shape | ΔE (kcal/mol) |
| --- | --- | --- |
| 1 | O1-C2-O3-H15 0°; O1-C2-C4-C5 1°; C10-C11-O12-H21 0° | 0.00 |
| 2 | O1-C2-O3-H15 0°; O1-C2-C4-C5 180°; C10-C11-O12-H21 -1° | 0.38 |
| 3 | O1-C2-O3-H15 0°; O1-C2-C4-C5 180°; C10-C11-O12-H21 179° | 1.13 |
| 4 | O1-C2-O3-H15 0°; O1-C2-C4-C5 0°; C10-C11-O12-H21 180° | 1.23 |
| 5 | O1-C2-O3-H15 173°; O1-C2-C4-C5 -17°; C10-C11-O12-H21 1° | 5.41 |

### N#CCC/C=C/CO

| conformer | shape | ΔE (kcal/mol) |
| --- | --- | --- |
| 1 | C2-C3-C4-C5 60°; C3-C4-C5-C6 117°; C5-C6-C7-O8 120°; C6-C7-O8-H17 -59° | 0.00 |
| 2 | C2-C3-C4-C5 61°; C3-C4-C5-C6 117°; C5-C6-C7-O8 -121°; C6-C7-O8-H17 59° | 0.02 |
| 3 | C2-C3-C4-C5 62°; C3-C4-C5-C6 -115°; C5-C6-C7-O8 -7°; C6-C7-O8-H17 -67° | 0.14 |
| 4 | C2-C3-C4-C5 -178°; C3-C4-C5-C6 -115°; C5-C6-C7-O8 121°; C6-C7-O8-H17 -56° | 0.32 |
| 5 | C2-C3-C4-C5 -179°; C3-C4-C5-C6 -1°; C5-C6-C7-O8 -120°; C6-C7-O8-H17 58° | 0.48 |

### N#CCC/C=C\CO

| conformer | shape | ΔE (kcal/mol) |
| --- | --- | --- |
| 1 | C2-C3-C4-C5 -63°; C3-C4-C5-C6 97°; C5-C6-C7-O8 -120°; C6-C7-O8-H17 71°; hydrogen bond O8-H···N1 2.18 Å | 0.00 |
| 2 | C2-C3-C4-C5 -65°; C3-C4-C5-C6 105°; C5-C6-C7-O8 -17°; C6-C7-O8-H17 -70°; hydrogen bond O8-H···N1 2.25 Å | 1.17 |
| 3 | C2-C3-C4-C5 -64°; C3-C4-C5-C6 97°; C5-C6-C7-O8 127°; C6-C7-O8-H17 -56° | 2.57 |
| 4 | C2-C3-C4-C5 58°; C3-C4-C5-C6 103°; C5-C6-C7-O8 -62°; C6-C7-O8-H17 -59° | 2.89 |
| 5 | C2-C3-C4-C5 60°; C3-C4-C5-C6 112°; C5-C6-C7-O8 120°; C6-C7-O8-H17 -54° | 3.14 |

### CC(=O)C/N=C/CCN

| conformer | shape | ΔE (kcal/mol) |
| --- | --- | --- |
| 1 | C1-C2-C4-N5 32°; C2-C4-N5-C6 126°; N5-C6-C7-C8 0°; C6-C7-C8-N9 -68°; C7-C8-N9-H20 -171° | 0.00 |
| 2 | C1-C2-C4-N5 158°; C2-C4-N5-C6 91°; N5-C6-C7-C8 106°; C6-C7-C8-N9 -63°; C7-C8-N9-H20 -59° | 0.43 |
| 3 | C1-C2-C4-N5 28°; C2-C4-N5-C6 128°; N5-C6-C7-C8 -118°; C6-C7-C8-N9 -63°; C7-C8-N9-H20 172° | 1.53 |
| 4 | C1-C2-C4-N5 34°; C2-C4-N5-C6 124°; N5-C6-C7-C8 118°; C6-C7-C8-N9 -67°; C7-C8-N9-H20 61° | 1.64 |

### CC(=O)C/N=C\CCN

| conformer | shape | ΔE (kcal/mol) |
| --- | --- | --- |
| 1 | C1-C2-C4-N5 -55°; C2-C4-N5-C6 -80°; N5-C6-C7-C8 120°; C6-C7-C8-N9 -62°; C7-C8-N9-H20 -65° | 0.00 |
| 2 | C1-C2-C4-N5 159°; C2-C4-N5-C6 76°; N5-C6-C7-C8 106°; C6-C7-C8-N9 -65°; C7-C8-N9-H20 68° | 0.60 |
| 3 | C1-C2-C4-N5 22°; C2-C4-N5-C6 175°; N5-C6-C7-C8 176°; C6-C7-C8-N9 -63°; C7-C8-N9-H20 -68° | 1.28 |
| 4 | C1-C2-C4-N5 66°; C2-C4-N5-C6 80°; N5-C6-C7-C8 -109°; C6-C7-C8-N9 179°; C7-C8-N9-H20 -62° | 1.84 |